Conformers, calculated (isolated molecules, atoms numbered as in the SMILES, hydrogens last, machine-learned potential, ±0.004 eV)

C#Cc1nc(OC(C)=O)cc(C(C)=O)n1:

| conformer | shape | relative energy (eV) |
| --- | --- | --- |
| 1 | N4-C5-O6-C7 -132°; C5-O6-C7-C8 -176°; C10-C11-C12-C13 -178° | 0.000 |
| 2 | N4-C5-O6-C7 -100°; C5-O6-C7-C8 178°; C10-C11-C12-C13 -177° | 0.011 |
| 3 | N4-C5-O6-C7 -25°; C5-O6-C7-C8 -39°; C10-C11-C12-C13 -180° | 0.105 |
| 4 | N4-C5-O6-C7 140°; C5-O6-C7-C8 178°; C10-C11-C12-C13 3° | 0.228 |

C#Cc1nc(OC(C)=O)cc(N(C)C)n1:

| conformer | shape | relative energy (eV) |
| --- | --- | --- |
| 1 | N4-C5-O6-C7 144°; C5-O6-C7-C8 -179°; C10-C11-N12-C13 -168° | 0.000 |
| 2 | N4-C5-O6-C7 -140°; C5-O6-C7-C8 -179°; C10-C11-N12-C13 -10° | 0.003 |
| 3 | N4-C5-O6-C7 -36°; C5-O6-C7-C8 -29°; C10-C11-N12-C13 -169° | 0.077 |
| 4 | N4-C5-O6-C7 -37°; C5-O6-C7-C8 -28°; C10-C11-N12-C13 171° | 0.078 |

C=Cc1cc(-c2ccccc2)nc(F)n1:

| conformer | shape | relative energy (eV) |
| --- | --- | --- |
| 1 | C1-C2-C3-C4 -179°; C4-C5-C6-C7 0° | 0.000 |
| 2 | C1-C2-C3-C4 -1°; C4-C5-C6-C7 0° | 0.047 |

C=Cc1cc(CC)nc(O)n1:

| conformer | shape | relative energy (eV) |
| --- | --- | --- |
| 1 | C1-C2-C3-C4 -179°; C4-C5-C6-C7 -107°; N8-C9-O10-H21 0° | 0.000 |
| 2 | C1-C2-C3-C4 -2°; C4-C5-C6-C7 -110°; N8-C9-O10-H21 -180° | 0.038 |
| 3 | C1-C2-C3-C4 5°; C4-C5-C6-C7 109°; N8-C9-O10-H21 0° | 0.040 |

C=Cc1cc(N(C)C)nc([N+](=O)[O-])n1:

| conformer | shape | relative energy (eV) |
| --- | --- | --- |
| 1 | C1-C2-C3-C4 -178°; C4-C5-N6-C7 -178°; N9-C10-N11-O12 -47° | 0.000 |
| 2 | C1-C2-C3-C4 -14°; C4-C5-N6-C7 -3°; N9-C10-N11-O12 -132° | 0.068 |

C=Cc1cc(N)nc(C=C)n1:

| conformer | shape | relative energy (eV) |
| --- | --- | --- |
| 1 | C1-C2-C3-C4 179°; C4-C5-N6-H16 -166°; N7-C8-C9-C10 1° | 0.000 |
| 2 | C1-C2-C3-C4 179°; C4-C5-N6-H16 -166°; N7-C8-C9-C10 -179° | 0.007 |
| 3 | C1-C2-C3-C4 -9°; C4-C5-N6-H16 -23°; N7-C8-C9-C10 179° | 0.052 |
| 4 | C1-C2-C3-C4 -17°; C4-C5-N6-H16 -166°; N7-C8-C9-C10 1° | 0.052 |